Distorted molecules: calculated positions (Å), displacements from the relaxed shape (Å), forces (kcal/mol/Å, ±0.2) and work on the way back, half of force times distance (kcal/mol); atoms in the order of the SMILES, hydrogens last

## CC#CCC[C@H](Br)c1ccncc1

C1: at (1.297, -3.898, -0.267); moved by (0.043, 0.022, -0.042); force (-50.3, -7.6, 45.3); work (2.1)
C2: at (1.034, -2.593, 0.454); moved by (-0.026, 0.054, -0.010); force (28.2, -134.0, -77.0); work (3.6)
C3: at (0.983, -1.604, 1.065); moved by (0.093, 0.000, 0.018); force (-27.9, 126.7, 78.9); work (0.6)
C4: at (0.714, -0.268, 1.762); moved by (0.013, 0.048, 0.047); force (11.3, -67.7, -54.6); work (2.8)
C5: at (1.448, 0.793, 1.048); moved by (-0.010, -0.029, 0.026); force (17.6, 38.8, -17.1); work (0.9)
C6: at (1.075, 1.025, -0.424); moved by (0.036, 0.054, 0.009); force (-14.8, -68.7, -20.6); work (2.2)
Br7: at (2.157, 2.422, -1.255); moved by (0.032, 0.044, 0.005); force (-5.7, -4.8, 6.4); work (0.2)
C8: at (-0.420, 1.249, -0.594); moved by (-0.001, -0.025, 0.011); force (17.5, 7.0, -3.0); work (0.1)
C9: at (-1.301, 0.365, -1.167); moved by (-0.044, 0.023, 0.038); force (76.6, -87.0, -47.5); work (3.6)
C10: at (-2.598, 0.617, -1.357); moved by (0.020, -0.001, -0.060); force (-50.0, 17.8, 34.8); work (1.6)
N11: at (-3.167, 1.690, -0.819); moved by (0.014, -0.045, 0.016); force (-9.9, 60.2, 15.9); work (1.3)
C12: at (-2.373, 2.653, -0.224); moved by (-0.008, 0.028, 0.037); force (22.2, -75.1, -39.0); work (1.9)
C13: at (-0.985, 2.405, -0.153); moved by (0.012, -0.040, -0.032); force (-11.1, 64.5, 31.2); work (1.9)
H14: at (2.311, -4.233, -0.222); moved by (0.011, -0.018, -0.015); force (14.5, 3.9, 2.0); work (0.0)
H15: at (0.660, -4.736, 0.216); moved by (-0.011, -0.029, -0.036); force (22.9, 32.0, -14.7); work (0.3)
H16: at (0.966, -3.858, -1.282); moved by (0.027, -0.008, -0.017); force (-1.4, 4.6, -15.5); work (-0.1)
H17: at (1.050, -0.328, 2.743); moved by (0.006, 0.059, -0.005); force (15.0, -2.3, 41.0); work (0.1)
H18: at (-0.330, -0.118, 1.786); moved by (0.035, -0.036, 0.036); force (-28.8, 6.2, -1.8); work (0.6)
H19: at (1.291, 1.703, 1.610); moved by (0.023, -0.053, 0.059); force (1.3, 12.7, -0.6); work (0.3)
H20: at (2.509, 0.586, 1.065); moved by (-0.020, -0.044, 0.006); force (7.4, -1.0, 2.7); work (0.0)
H21: at (1.313, 0.036, -1.010); moved by (0.017, -0.036, -0.022); force (-4.8, 44.6, 23.5); work (1.1)
H22: at (-0.929, -0.616, -1.636); moved by (-0.068, -0.027, -0.049); force (-6.1, 34.7, 21.9); work (0.8)
H23: at (-3.290, -0.126, -1.722); moved by (-0.003, -0.031, 0.040); force (2.3, -0.3, -10.2); work (0.2)
H24: at (-2.784, 3.570, 0.119); moved by (0.050, 0.041, 0.014); force (-13.4, 7.9, 5.3); work (0.1)
H25: at (-0.331, 3.192, 0.281); moved by (0.059, -0.023, -0.056); force (-12.4, -13.4, -7.1); work (0.0)

Sum of the work: 26.3 kcal/mol. Energy above the relaxed shape: 27.0 kcal/mol

## COC(=O)[C@H]1N[C@H]1C#N

C1: at (2.583, -0.110, 0.634); moved by (0.000, 0.000, 0.000); force (0.2, 0.1, -0.5); work (0.0)
O2: at (1.406, -0.756, 0.122); moved by (0.000, 0.000, 0.000); force (0.1, 0.5, -0.3); work (0.0)
C3: at (0.264, -0.163, 0.467); moved by (0.000, 0.000, 0.000); force (3.7, -10.0, 14.2); work (0.0)
O4: at (0.175, 0.821, 1.155); moved by (0.000, 0.000, 0.000); force (0.3, 3.2, -0.9); work (0.0)
C5: at (-0.915, -0.872, -0.110); moved by (0.000, 0.000, 0.000); force (52.4, -20.8, 40.0); work (0.0)
N6: at (-2.224, -0.468, 0.384); moved by (0.000, 0.000, 0.000); force (-9.6, 19.8, 51.7); work (0.0)
C7: at (-1.735, 0.029, -0.815); moved by (0.105, 0.104, 0.156); force (-107.1, -94.8, -169.3); work (23.8)
C8: at (-1.532, 1.302, -1.280); moved by (0.000, 0.000, 0.000); force (22.6, 62.6, 9.1); work (0.0)
N9: at (-1.306, 2.400, -1.564); moved by (0.000, 0.000, 0.000); force (-2.9, 1.8, -7.7); work (0.0)
H10: at (3.417, -0.689, 0.256); moved by (0.000, 0.000, 0.000); force (-0.1, 0.1, -0.1); work (0.0)
H11: at (2.628, 0.915, 0.278); moved by (0.000, 0.000, 0.000); force (0.2, 0.0, 0.0); work (0.0)
H12: at (2.568, -0.116, 1.720); moved by (0.000, 0.000, 0.000); force (-0.1, 0.1, -0.1); work (0.0)
H13: at (-0.784, -1.919, -0.339); moved by (0.000, 0.000, 0.000); force (-1.5, 3.8, -8.3); work (0.0)
H14: at (-2.074, 0.324, 1.008); moved by (0.000, 0.000, 0.000); force (-0.5, -9.3, 19.6); work (0.0)
H15: at (-2.368, -0.595, -1.758); moved by (0.000, 0.000, 0.000); force (42.4, 42.8, 52.6); work (0.0)

Sum of the work: 23.8 kcal/mol. Energy above the relaxed shape: 27.1 kcal/mol

## CO/C(CCN)=N\C[N+](=O)[O-]

C1: at (-1.728, -1.156, 1.033); moved by (-0.068, 0.027, 0.002); force (54.0, -61.3, 0.9); work (2.7)
O2: at (-0.634, -1.240, 0.084); moved by (-0.027, -0.008, 0.022); force (-9.0, -0.7, -4.0); work (-0.1)
C3: at (0.507, -0.589, 0.304); moved by (-0.032, -0.029, 0.046); force (45.9, -1.4, -93.9); work (2.9)
C4: at (0.729, 0.255, 1.501); moved by (-0.035, 0.005, -0.002); force (60.4, 18.8, -51.6); work (1.0)
C5: at (0.555, 1.756, 1.217); moved by (-0.015, 0.021, 0.026); force (17.2, -41.7, -74.7); work (1.5)
N6: at (-0.771, 1.984, 0.673); moved by (-0.017, 0.024, 0.063); force (-3.5, -19.3, -93.6); work (3.2)
N7: at (1.430, -0.606, -0.696); moved by (-0.010, -0.054, -0.049); force (-34.1, 24.9, 112.9); work (3.3)
C8: at (1.118, -1.274, -1.853); moved by (-0.009, -0.028, -0.004); force (16.0, -22.6, -13.9); work (-0.3)
N9: at (0.084, -0.582, -2.672); moved by (0.006, -0.052, 0.022); force (0.3, 132.5, 101.8); work (2.3)
O10: at (-0.202, -1.133, -3.632); moved by (0.024, -0.035, 0.097); force (-43.9, -57.1, -113.4); work (5.0)
O11: at (-0.362, 0.604, -2.327); moved by (0.010, 0.067, -0.008); force (28.1, -75.6, -16.7); work (2.3)
H12: at (-1.878, -0.176, 1.263); moved by (0.057, -0.024, 0.026); force (-20.2, 60.1, 12.3); work (1.1)
H13: at (-1.357, -1.712, 1.901); moved by (0.009, -0.015, -0.043); force (-13.2, 2.5, 3.0); work (0.1)
H14: at (-2.543, -1.677, 0.588); moved by (-0.054, 0.033, 0.017); force (-12.8, -1.7, -7.4); work (-0.3)
H15: at (0.149, -0.056, 2.266); moved by (0.051, -0.005, -0.041); force (-40.1, -20.2, 59.4); work (2.2)
H16: at (1.797, 0.132, 1.713); moved by (0.005, 0.052, -0.103); force (-6.2, -3.8, 8.0); work (0.5)
H17: at (0.569, 2.231, 2.116); moved by (-0.071, -0.065, -0.006); force (13.6, 35.5, 57.0); work (1.8)
H18: at (1.458, 2.002, 0.543); moved by (0.071, -0.053, 0.005); force (-33.7, 4.3, 21.9); work (1.3)
H19: at (-0.760, 1.740, -0.440); moved by (-0.016, 0.051, -0.072); force (0.1, 11.8, 78.9); work (2.5)
H20: at (-0.995, 2.963, 0.669); moved by (-0.015, 0.018, 0.040); force (0.0, 9.1, 3.8); work (-0.2)
H21: at (2.014, -1.321, -2.522); moved by (0.023, -0.024, -0.018); force (-19.6, 1.4, 10.1); work (0.3)
H22: at (0.719, -2.289, -1.730); moved by (0.012, -0.049, -0.020); force (0.5, 4.5, -0.9); work (0.1)

Sum of the work: 33.4 kcal/mol. Energy above the relaxed shape: 34.1 kcal/mol